## Bond lengths and angles, calculated (isolated molecules, atoms numbered as in the SMILES, hydrogens last)

### CO[C@@H]1CCC[C@@H]1P(=O)(O)O

bond: length (Å)
C1-O2: 1.416
O2-C3: 1.432
C3-C4: 1.524
C4-C5: 1.532
C5-C6: 1.546
C6-C7: 1.547
C7-P8: 1.799
P8=O9: 1.462
P8-O10: 1.590
P8-O11: 1.579
C7-C3: 1.532

angle: value (degrees)
C1-O2-C3: 112.7
O2-C3-C4: 110.6
O2-C3-C7: 108.7
C4-C3-C7: 102.4
C3-C4-C5: 103.4
C4-C5-C6: 105.3
C5-C6-C7: 105.5
C6-C7-P8: 116.7
C6-C7-C3: 105.4
P8-C7-C3: 112.6
C7-P8-O9: 113.2
C7-P8-O10: 105.2
C7-P8-O11: 104.8
O9-P8-O10: 113.8

### O=C(Oc1ccccc1Nc1cncs1)c1ccccc1

bond: length (Å)
O1=C2: 1.207
C2-O3: 1.349
O3-C4: 1.395
C4:C5: 1.384
C5:C6: 1.389
C6:C7: 1.389
C7:C8: 1.389
C8:C9: 1.396
C9-N10: 1.406
N10-C11: 1.393
C11:C12: 1.365
C12:N13: 1.374
N13:C14: 1.298
C14:S15: 1.725
C2-C16: 1.482
C16:C17: 1.395
C17:C18: 1.388
C18:C19: 1.392
C19:C20: 1.391
C20:C21: 1.389
C9:C4: 1.399
S15:C11: 1.731
C21:C16: 1.395

angle: value (degrees)
O1-C2-O3: 123.5
O1-C2-C16: 124.6
O3-C2-C16: 111.9
C2-O3-C4: 119.3
O3-C4-C5: 116.3
O3-C4-C9: 121.9
C5-C4-C9: 121.6
C4-C5-C6: 120.0
C5-C6-C7: 119.3
C6-C7-C8: 120.4
C7-C8-C9: 121.0
C8-C9-N10: 122.7
C8-C9-C4: 117.7
N10-C9-C4: 119.6

### CC(=O)[C@@H]1CC[C@@H](C(=O)O)c2ncncc21

bond: length (Å)
C1-C2: 1.506
C2=O3: 1.210
C2-C4: 1.528
C4-C5: 1.538
C5-C6: 1.523
C6-C7: 1.523
C7-C8: 1.537
C8=O9: 1.200
C8-O10: 1.336
C7-C11: 1.508
C11:N12: 1.342
N12:C13: 1.329
C13:N14: 1.331
N14:C15: 1.331
C15:C16: 1.392
C16-C4: 1.502
C16:C11: 1.390

angle: value (degrees)
C1-C2-O3: 122.2
C1-C2-C4: 116.3
O3-C2-C4: 121.5
C2-C4-C5: 109.1
C2-C4-C16: 111.1
C5-C4-C16: 110.5
C4-C5-C6: 110.5
C5-C6-C7: 111.0
C6-C7-C8: 111.7
C6-C7-C11: 112.8
C8-C7-C11: 110.5
C7-C8-O9: 123.0
C7-C8-O10: 115.2
O9-C8-O10: 121.8

### CC(=O)[C@@H]1CC[C@H](C(=O)O)c2ncncc21

bond: length (Å)
C1-C2: 1.507
C2=O3: 1.211
C2-C4: 1.525
C4-C5: 1.529
C5-C6: 1.522
C6-C7: 1.522
C7-C8: 1.537
C8=O9: 1.199
C8-O10: 1.336
C7-C11: 1.508
C11:N12: 1.341
N12:C13: 1.329
C13:N14: 1.331
N14:C15: 1.332
C15:C16: 1.395
C16-C4: 1.514
C16:C11: 1.392

angle: value (degrees)
C1-C2-O3: 121.8
C1-C2-C4: 117.7
O3-C2-C4: 120.4
C2-C4-C5: 112.4
C2-C4-C16: 109.8
C5-C4-C16: 110.9
C4-C5-C6: 110.3
C5-C6-C7: 110.5
C6-C7-C8: 111.8
C6-C7-C11: 112.3
C8-C7-C11: 110.7
C7-C8-O9: 123.1
C7-C8-O10: 115.1
O9-C8-O10: 121.8

### NNc1[nH]c(Br)nc1OB(O)O

bond: length (Å)
N1-N2: 1.434
N2-C3: 1.393
C3:N4: 1.381
N4:C5: 1.349
C5-Br6: 1.856
C5:N7: 1.308
N7:C8: 1.376
C8-O9: 1.348
O9-B10: 1.388
B10-O11: 1.352
B10-O12: 1.360
C8:C3: 1.365

angle: value (degrees)
N1-N2-C3: 111.3
N2-C3-N4: 122.2
N2-C3-C8: 132.8
N4-C3-C8: 104.8
C3-N4-C5: 107.0
N4-C5-Br6: 121.8
N4-C5-N7: 112.6
Br6-C5-N7: 125.6
C5-N7-C8: 104.6
N7-C8-O9: 124.2
N7-C8-C3: 111.0
O9-C8-C3: 124.8
C8-O9-B10: 123.7
O9-B10-O11: 124.6

### CN[C@@H]1[C@@H]([Si](C)(C)C)C[C@H]2O[C@@]12C#Cc1cnnnc1N

bond: length (Å)
C1-N2: 1.459
N2-C3: 1.463
C3-C4: 1.557
C4-Si5: 1.892
Si5-C6: 1.870
Si5-C7: 1.862
Si5-C8: 1.872
C4-C9: 1.553
C9-C10: 1.501
C10-O11: 1.432
O11-C12: 1.432
C12-C13: 1.434
C13#C14: 1.209
C14-C15: 1.417
C15:C16: 1.378
C16:N17: 1.339
N17:N18: 1.321
N18:N19: 1.317
N19:C20: 1.345
C20-N21: 1.343
C12-C3: 1.522
C20:C15: 1.409
C12-C10: 1.470

angle: value (degrees)
C1-N2-C3: 112.7
N2-C3-C4: 115.9
N2-C3-C12: 109.1
C4-C3-C12: 104.1
C3-C4-Si5: 114.5
C3-C4-C9: 106.2
Si5-C4-C9: 116.1
C4-Si5-C6: 108.1
C4-Si5-C7: 113.7
C4-Si5-C8: 106.5
C6-Si5-C7: 109.9
C6-Si5-C8: 109.2
C7-Si5-C8: 109.3
C4-C9-C10: 105.0